**Bond dissociation enthalpies (calculated, isolated molecules, 298.15 K, ±3 kJ/mol)**

NCn1nccc1OC(=O)c1cnnc(B(O)O)c1:

| bond | radicals formed | bond dissociation enthalpy (kJ/mol) |
| --- | --- | --- |
| C-O | NCn1nccc1[O] + O=[C]c1cnnc(B(O)O)c1 | 275 |
| C-N | amino radical ([NH2]) + [CH2]n1nccc1OC(=O)c1cnnc(B(O)O)c1 | 357 |
| C-N | [CH2]N + O=C(OC1=CC=N[N]1)c1cnnc(B(O)O)c1 | 373 |
| C-H | N[CH]n1nccc1OC(=O)c1cnnc(B(O)O)c1 + hydrogen atom ([H]) | 398 |
| N-H | [NH]Cn1nccc1OC(=O)c1cnnc(B(O)O)c1 + hydrogen atom ([H]) | 436 |
| C-C | NCn1nccc1O[C]=O + OB(O)c1c[c]cnn1 | 438 |
| C-O | NCn1[c]ccn1 + [O]C(=O)c1cnnc(B(O)O)c1 | 447 |
| C-H | NCn1nccc1OC(=O)c1[c]nnc(B(O)O)c1 + hydrogen atom ([H]) | 460 |
| C-H | NCn1nccc1OC(=O)c1[c]c(B(O)O)nnc1 + hydrogen atom ([H]) | 475 |
| C-H | NCn1n[c]cc1OC(=O)c1cnnc(B(O)O)c1 + hydrogen atom ([H]) | 490 |
| C-B | NCn1nccc1OC(=O)c1c[c]nnc1 + O[B]O | 494 |
| O-H | NCn1nccc1OC(=O)c1cnnc(B([O])O)c1 + hydrogen atom ([H]) | 507 |
| C-H | NCn1nc[c]c1OC(=O)c1cnnc(B(O)O)c1 + hydrogen atom ([H]) | 507 |
| B-O | NCn1nccc1OC(=O)c1cnnc([B]O)c1 + hydroxyl radical ([OH]) | 648 |

NCn1nnnc1N:

| bond | radicals formed | bond dissociation enthalpy (kJ/mol) |
| --- | --- | --- |
| C-N | [CH2]N + NC1=NN=N[N]1 | 327 |
| C-N | amino radical ([NH2]) + [CH2]n1nnnc1N | 357 |
| C-H | N[CH]n1nnnc1N + hydrogen atom ([H]) | 386 |
| N-H | [NH]c1nnnn1CN + hydrogen atom ([H]) | 389 |
| N-H | [NH]Cn1nnnc1N + hydrogen atom ([H]) | 428 |
| C-N | NCn1[c]nnn1 + amino radical ([NH2]) | 484 |

NN(C(=CCCO)C(F)(F)F)c1nnon1:

| bond | radicals formed | bond dissociation enthalpy (kJ/mol) |
| --- | --- | --- |
| N-N | amino radical ([NH2]) + OCCC=C([N]c1nnon1)C(F)(F)F | 224 |
| C-N | N[N]c1nnon1 + OCCC=[C]C(F)(F)F | 309 |
| C-C | [CH2]C=C(N(N)c1nnon1)C(F)(F)F + [CH2]O | 314 |
| N-H | [NH]N(C(=CCCO)C(F)(F)F)c1nnon1 + hydrogen atom ([H]) | 358 |
| C-N | N[N]C(=CCCO)C(F)(F)F + [c]1nnon1 | 359 |
| C-H | NN(C(=C[CH]CO)C(F)(F)F)c1nnon1 + hydrogen atom ([H]) | 373 |
| C-H | NN(C(=CC[CH]O)C(F)(F)F)c1nnon1 + hydrogen atom ([H]) | 392 |
| C-O | [CH2]CC=C(N(N)c1nnon1)C(F)(F)F + hydroxyl radical ([OH]) | 402 |
| C-C | NN([C]=CCCO)c1nnon1 + F[C](F)F | 430 |
| C-C | [CH]=C(N(N)c1nnon1)C(F)(F)F + [CH2]CO | 447 |
| O-H | NN(C(=CCC[O])C(F)(F)F)c1nnon1 + hydrogen atom ([H]) | 447 |
| C-H | NN(C(=[C]CCO)C(F)(F)F)c1nnon1 + hydrogen atom ([H]) | 463 |
| C-F | NN(C(=CCCO)[C](F)F)c1nnon1 + fluorine atom ([F]) | 499 |

NN(C(=O)CC(=O)Cc1cncs1)C(F)F:

| bond | radicals formed | bond dissociation enthalpy (kJ/mol) |
| --- | --- | --- |
| C-C | NN(C(=O)C[C]=O)C(F)F + [CH2]c1cncs1 | 299 |
| C-N | N[N]C(=O)CC(=O)Cc1cncs1 + F[CH]F | 320 |
| C-N | N[N]C(F)F + O=[C]CC(=O)Cc1cncs1 | 329 |
| N-N | amino radical ([NH2]) + O=C(CC(=O)[N]C(F)F)Cc1cncs1 | 339 |
| C-C | [CH2]C(=O)N(N)C(F)F + O=[C]Cc1cncs1 | 342 |
| C-H | NN(C(=O)CC(=O)[CH]c1cncs1)C(F)F + hydrogen atom ([H]) | 345 |
| C-C | NN([C]=O)C(F)F + [CH2]C(=O)Cc1cncs1 | 354 |
| N-H | [NH]N(C(=O)CC(=O)Cc1cncs1)C(F)F + hydrogen atom ([H]) | 374 |
| C-H | NN(C(=O)[CH]C(=O)Cc1cncs1)C(F)F + hydrogen atom ([H]) | 396 |
| C-C | [CH2]C(=O)CC(=O)N(N)C(F)F + [c]1cncs1 | 434 |
| C-H | NN([C](F)F)C(=O)CC(=O)Cc1cncs1 + hydrogen atom ([H]) | 445 |
| C-H | NN(C(=O)CC(=O)Cc1cn[c]s1)C(F)F + hydrogen atom ([H]) | 466 |
| C-H | NN(C(=O)CC(=O)Cc1[c]ncs1)C(F)F + hydrogen atom ([H]) | 482 |
| C-F | NN([CH]F)C(=O)CC(=O)Cc1cncs1 + fluorine atom ([F]) | 502 |

NN(C(=O)Nc1ccccc1)c1cnsn1:

| bond | radicals formed | bond dissociation enthalpy (kJ/mol) |
| --- | --- | --- |
| N-N | amino radical ([NH2]) + O=C([N]c1cnsn1)Nc1ccccc1 | 268 |
| C-N | N[N]c1cnsn1 + O=[C]Nc1ccccc1 | 289 |
| C-N | N[N]C(=O)Nc1ccccc1 + [c]1cnsn1 | 346 |
| N-H | [NH]N(C(=O)Nc1ccccc1)c1cnsn1 + hydrogen atom ([H]) | 352 |
| C-N | NN([C]=O)c1cnsn1 + [NH]c1ccccc1 | 369 |
| N-H | NN(C(=O)[N]c1ccccc1)c1cnsn1 + hydrogen atom ([H]) | 414 |
| C-N | [NH]C(=O)N(N)c1cnsn1 + phenyl radical ([c]1ccccc1) | 469 |
| C-H | NN(C(=O)Nc1c[c]ccc1)c1cnsn1 + hydrogen atom ([H]) | 471 |
| C-H | NN(C(=O)Nc1[c]cccc1)c1cnsn1 + hydrogen atom ([H]) | 473 |
| C-H | NN(C(=O)Nc1cc[c]cc1)c1cnsn1 + hydrogen atom ([H]) | 475 |
| C-H | NN(C(=O)Nc1ccccc1)c1[c]nsn1 + hydrogen atom ([H]) | 478 |